Computed electron affinities of radicals (gas phase, 298.15 K, from a machine-learned potential, ±3 kJ/mol)

radical: anion, electron affinity (kJ/mol)
[O]B(O)C=CC=NBr: [O-]B(O)C=CC=NBr, 366
[C]#Cc1cccc(C(=O)Cc2ccccc2)c1: [C-]#Cc1cccc(C(=O)Cc2ccccc2)c1, 332
C#Cc1cccc(C(=O)[CH]c2ccccc2)c1: C#Cc1cccc(C(=O)[CH-]c2ccccc2)c1, 232
[CH2]C(=O)NCNS(=O)(=O)c1cccc(CO)c1: [CH2-]C(=O)NCNS(=O)(=O)c1cccc(CO)c1, 257
CC(=O)[N]CNS(=O)(=O)c1cccc(CO)c1: CC(=O)[N-]CNS(=O)(=O)c1cccc(CO)c1, 374
CC(=O)NC[N]S(=O)(=O)c1cccc(CO)c1: CC(=O)NC[N-]S(=O)(=O)c1cccc(CO)c1, 364
CC(=O)NCNS(=O)(=O)c1cccc(C[O])c1: CC(=O)NCNS(=O)(=O)c1cccc(C[O-])c1, 252
OCCC1CCCC1OC1=CN=N[N]1: OCCC1CCCC1Oc1cnn[n-]1, 295
Cc1cc(S(=O)(=O)[C]2CCCCC2)ccc1C(N)=O: Cc1cc(S(=O)(=O)[C-]2CCCCC2)ccc1C(N)=O, 209
Cc1cc(S(=O)(=O)C2CCCCC2)ccc1C([NH])=O: Cc1cc(S(=O)(=O)C2CCCCC2)ccc1C([NH-])=O, 331
COC(=O)[CH]OC=CN(C)C: COC(=O)[CH-]OC=CN(C)C, 136
CCc1ccnc(C[NH])n1: CCc1ccnc(C[NH-])n1, 95
CC(C)CSc1cc([O])c[nH]1: CC(C)CSc1cc([O-])c[nH]1, 157
CC(C)CSC1=CC(O)=C[N]1: CC(C)CSc1cc(O)c[n-]1, 199